Computed conformers (isolated molecules, atoms numbered as in the SMILES, hydrogens last, from a machine-learned potential, ±0.1 kcal/mol):

**C=CO[C@@H](C=C)C=O**

conformer: shape | relative energy (kcal/mol)
- 1: C1-C2-O3-C4 0°; C2-O3-C4-C5 173°; O3-C4-C5-C6 4°; O3-C4-C7-O8 157° | 0.00
- 2: C1-C2-O3-C4 -8°; C2-O3-C4-C5 84°; O3-C4-C5-C6 4°; O3-C4-C7-O8 165° | 0.89
- 3: C1-C2-O3-C4 -1°; C2-O3-C4-C5 173°; O3-C4-C5-C6 -135°; O3-C4-C7-O8 152° | 1.00
- 4: C1-C2-O3-C4 -2°; C2-O3-C4-C5 76°; O3-C4-C5-C6 -149°; O3-C4-C7-O8 161° | 1.74
- 5: C1-C2-O3-C4 162°; C2-O3-C4-C5 168°; O3-C4-C5-C6 4°; O3-C4-C7-O8 154° | 2.25

**Nc1ccc(CC(=O)B(O)O)cc1**

- 1: H14-N1-C2-C3 -156°; C4-C5-C6-C7 76°; C5-C6-C7-O8 -102°; C6-C7-B9-O10 -173°; C7-B9-O10-H20 0°; hydrogen bond O10-H···O8 2.27 Å | 0.00
- 2: H14-N1-C2-C3 -27°; C4-C5-C6-C7 -75°; C5-C6-C7-O8 102°; C6-C7-B9-O10 -9°; C7-B9-O10-H20 -179°; hydrogen bond O11-H···O8 2.27 Å | 0.01
- 3: H14-N1-C2-C3 157°; C4-C5-C6-C7 -61°; C5-C6-C7-O8 110°; C6-C7-B9-O10 -142°; C7-B9-O10-H20 -179° | 3.74

**C[Si](C)(C)CS(=O)(=O)O**

- 1: C1-Si2-C5-S6 -180°; Si2-C5-S6-O7 -69°; C5-S6-O9-H21 107° | 0.00
- 2: C1-Si2-C5-S6 48°; Si2-C5-S6-O7 176°; C5-S6-O9-H21 -111° | 0.43
- 3: C1-Si2-C5-S6 163°; Si2-C5-S6-O7 172°; C5-S6-O9-H21 94° | 0.59

**C[C@@H]1[C@@H]2CCC[C@@H]2C[C@@H]1Br**

- 1: differs in other angles | 0.00
- 2: differs in other angles | 1.18
- 3: differs in other angles | 1.35

**CN(C)N(CN)C(=O)O**

- 1: C1-N2-N4-C5 72°; N2-N4-C5-N6 98°; N4-C5-N6-H18 62°; N2-N4-C7-O8 -172°; N4-C7-O9-H20 -2° | 0.00
- 2: C1-N2-N4-C5 52°; N2-N4-C5-N6 -89°; N4-C5-N6-H18 170°; N2-N4-C7-O8 168°; N4-C7-O9-H20 4° | 0.39
- 3: C1-N2-N4-C5 -113°; N2-N4-C5-N6 -67°; N4-C5-N6-H18 -62°; N2-N4-C7-O8 -2°; N4-C7-O9-H20 179° | 0.51
- 4: C1-N2-N4-C5 128°; N2-N4-C5-N6 82°; N4-C5-N6-H18 -156°; N2-N4-C7-O8 12°; N4-C7-O9-H20 -177° | 2.40
- 5: C1-N2-N4-C5 -101°; N2-N4-C5-N6 82°; N4-C5-N6-H18 -159°; N2-N4-C7-O8 -164°; N4-C7-O9-H20 179° | 2.64